Reaction enthalpies from bond strengths (computed, isolated molecules, 298.15 K, bond dissociation enthalpies in kcal/mol, ±0.5 kcal/mol)

COC(O)CCl + OO → O + COC(O)C(O)Cl: ΔH -68.6 kcal/mol
  broken: H-C in COC(O)CCl 100.0, O-O in OO 50.1
  formed: H-O in O 118.6, C-O in COC(O)C(O)Cl 100.1

COC(O)CF + Cl → COC(O)CCl + F: ΔH -6.1 kcal/mol
  broken: C-F in COC(O)CF 112.5, Cl-H in Cl 103.0
  formed: C-Cl in COC(O)CCl 85.3, F-H in F 136.3

COCC(O)CC(N)=O + F → COCF + NC(=O)CCO: ΔH 9.6 kcal/mol
  broken: C-C in COCC(O)CC(N)=O 83.3, F-H in F 136.3
  formed: C-F in COCF 115.9, C-H in NC(=O)CCO 94.1

COCC(O)CC1CC1 + N → NCC(O)CC1CC1 + CO: ΔH 1.6 kcal/mol
  broken: C-O in COCC(O)CC1CC1 87.8, N-H in N 107.2
  formed: C-N in NCC(O)CC1CC1 88.7, O-H in CO 104.7

COCC(O)CS + OO → OOCC(O)CS + CO: ΔH -0.7 kcal/mol
  broken: O-C in COCC(O)CS 83.9, O-O in OO 50.1
  formed: O-O in OOCC(O)CS 42.9, C-O in CO 91.8

COCC(O)C[N+](=O)[O-] + O → COCC(O)O + C[N+](=O)[O-]: ΔH 6.7 kcal/mol
  broken: C-C in COCC(O)C[N+](=O)[O-] 87.4, O-H in O 118.6
  formed: C-O in COCC(O)O 98.3, C-H in C[N+](=O)[O-] 101.0

COCCC(O)C#N + F → COCCF + N#CCO: ΔH 19.5 kcal/mol
  broken: C-C in COCCC(O)C#N 82.3, F-H in F 136.3
  formed: C-F in COCCF 112.4, C-H in N#CCO 86.7

COCCC(O)C=O + Br → COCBr + CC(O)C=O: ΔH 4.8 kcal/mol
  broken: C-C in COCCC(O)C=O 89.3, Br-H in Br 87.2
  formed: C-Br in COCBr 69.3, C-H in CC(O)C=O 102.4